Distorted molecules, computed positions (Å), displacements from the relaxed shape (Å), forces (eV/Å, ±0.009) and work on the way back, half of force times distance (eV). Atoms in the order of the SMILES, hydrogens last

C=C[C@H](N/C=C/CF)C(F)(F)F:

Positions:
C1 -3.12 0.64 -0.18
C2 -1.97 1.62 -0.42
C3 -0.59 1.26 -0.39
N4 -0.53 -0.18 0.11
C5 0.60 -0.95 -0.14
C6 1.15 -1.84 0.41
C7 2.38 -2.63 -0.02
F8 1.77 -4.27 -0.33
C9 0.42 2.22 0.37
F10 1.65 1.94 0.12
F11 0.29 3.21 -0.03
F12 -0.05 2.22 1.70
H13 -3.04 -0.26 0.05
H14 -4.13 1.20 -0.12
H15 -2.30 2.64 -0.49
H16 -0.23 1.24 -1.52
H17 -0.68 -0.31 1.23
H18 1.06 -0.79 -1.21
H19 0.76 -2.28 1.53
H20 3.18 -2.83 0.44
H21 2.63 -2.48 -0.83

Displacements:
C1 -0.08 -0.17 0.00
C2 0.04 0.00 -0.03
C3 -0.02 0.10 0.02
N4 -0.12 -0.02 -0.01
C5 -0.09 -0.02 0.10
C6 -0.08 0.06 -0.09
C7 0.04 0.10 0.00
F8 -0.14 -0.23 -0.05
C9 0.11 0.05 0.05
F10 0.05 0.09 -0.09
F11 0.13 -0.19 0.14
F12 -0.07 0.00 0.07
H13 -0.13 -0.01 0.06
H14 -0.08 0.00 0.07
H15 -0.13 -0.03 0.08
H16 -0.02 0.08 -0.08
H17 0.03 -0.05 0.15
H18 -0.01 -0.07 0.02
H19 -0.10 -0.16 0.03
H20 0.03 0.00 -0.26
H21 -0.10 -0.15 0.12

Forces:
C1 1.86 13.87 -2.56
C2 -6.38 -3.67 1.91
C3 3.09 -3.58 -1.22
N4 0.27 -0.16 3.48
C5 -3.98 9.92 -10.27
C6 6.36 -12.52 11.01
C7 -12.47 -3.31 7.75
F8 1.38 3.39 0.83
C9 -2.98 -19.74 6.34
F10 3.99 -3.09 1.49
F11 -4.14 24.22 -8.23
F12 1.83 -0.55 -0.23
H13 0.98 -8.19 1.75
H14 1.67 -1.31 -0.25
H15 0.09 0.54 -0.29
H16 -0.28 -0.09 2.25
H17 -0.09 1.10 -3.45
H18 -1.04 0.38 1.73
H19 0.94 1.48 -2.88
H20 5.31 -1.56 5.17
H21 3.60 2.89 -14.33

Work:
C1 1.25
C2 0.16
C3 0.22
N4 0.03
C5 0.43
C6 1.13
C7 0.41
F8 0.51
C9 0.50
F10 0.11
F11 3.15
F12 0.07
H13 -0.03
H14 0.08
H15 0.03
H16 0.09
H17 0.29
H18 -0.01
H19 0.21
H20 0.59
H21 1.26

Sum of the work: 10.47 eV. Energy above the relaxed shape: 9.99 eV

COC(=O)c1ccnc(C(=O)OC)n1:

Positions:
C1 0.03 -0.15 -3.94
O2 -0.03 -0.14 -2.52
C3 -0.33 -1.26 -1.95
O4 -0.64 -2.30 -2.58
C5 -0.37 -1.26 -0.44
C6 -0.64 -2.41 0.24
C7 -0.66 -2.39 1.62
N8 -0.43 -1.22 2.26
C9 -0.18 -0.19 1.50
C10 0.12 1.12 2.29
O11 -0.26 1.32 3.40
O12 0.76 2.00 1.51
C13 1.03 3.24 2.18
N14 -0.11 -0.11 0.19
H15 0.34 0.87 -4.16
H16 -0.99 -0.39 -4.32
H17 0.71 -0.90 -4.29
H18 -0.89 -3.37 -0.27
H19 -0.87 -3.20 2.24
H20 1.57 3.87 1.48
H21 0.11 3.73 2.46
H22 1.62 3.10 3.09

Displacements:
C1 0.01 -0.02 -0.02
O2 -0.02 -0.01 -0.04
C3 0.02 0.03 0.00
O4 -0.02 -0.01 -0.01
C5 0.00 0.00 0.00
C6 0.02 0.02 0.00
C7 0.01 -0.03 0.00
N8 -0.01 0.00 -0.01
C9 -0.04 -0.03 -0.01
C10 0.00 0.00 0.02
O11 -0.03 0.02 0.00
O12 -0.01 -0.01 -0.01
C13 0.00 -0.01 -0.01
N14 -0.02 0.01 0.01
H15 0.00 0.00 0.04
H16 -0.03 -0.04 -0.01
H17 -0.02 -0.02 -0.01
H18 -0.01 -0.03 0.03
H19 0.02 0.02 0.01
H20 0.02 0.01 0.02
H21 0.02 0.02 -0.02
H22 -0.02 0.01 0.02

Forces:
C1 -1.25 0.62 -0.22
O2 0.52 0.56 0.86
C3 -1.51 -3.67 -1.24
O4 0.96 2.56 1.59
C5 0.41 1.23 -1.12
C6 -0.83 -2.89 0.20
C7 0.50 2.91 -0.62
N8 -0.33 -1.54 0.26
C9 0.73 1.76 1.59
C10 -0.65 -0.97 -1.41
O11 0.03 0.11 0.70
O12 0.36 0.36 0.30
C13 0.26 0.17 0.17
N14 -0.02 -0.21 -1.06
H15 -0.08 -0.44 -0.36
H16 0.73 0.26 0.00
H17 0.41 -0.27 -0.15
H18 0.40 1.12 0.15
H19 -0.28 -1.36 0.69
H20 0.03 -0.18 -0.12
H21 -0.35 0.05 0.02
H22 -0.03 -0.18 -0.23

Work:
C1 0.01
O2 0.03
C3 0.07
O4 0.03
C5 0.00
C6 0.04
C7 0.04
N8 0.00
C9 0.05
C10 0.01
O11 0.00
O12 0.01
C13 0.00
N14 0.01
H15 0.01
H16 0.02
H17 0.00
H18 0.02
H19 0.01
H20 0.00
H21 0.00
H22 0.00

Sum of the work: 0.35 eV. Energy above the relaxed shape: 0.38 eV